Bond strengths of NCC1CCCC1S, computed (isolated molecules, 298.15 K, ±0.02 eV)

{"bond": "N-H", "radicals_formed": "[NH]CC1CCCC1S + hydrogen atom ([H])", "bond_dissociation_enthalpy_ev": 4.312}
{"bond": "C-H", "radicals_formed": "NCC1C[CH]CC1S + hydrogen atom ([H])", "bond_dissociation_enthalpy_ev": 4.193}
{"bond": "C-H", "radicals_formed": "NCC1[CH]CCC1S + hydrogen atom ([H])", "bond_dissociation_enthalpy_ev": 4.189}
{"bond": "C-H", "radicals_formed": "NCC1CC[CH]C1S + hydrogen atom ([H])", "bond_dissociation_enthalpy_ev": 4.156}
{"bond": "C-H", "radicals_formed": "NC[C]1CCCC1S + hydrogen atom ([H])", "bond_dissociation_enthalpy_ev": 4.055}
{"bond": "C-H", "radicals_formed": "N[CH]C1CCCC1S + hydrogen atom ([H])", "bond_dissociation_enthalpy_ev": 3.955}
{"bond": "C-H", "radicals_formed": "NCC1CCC[C]1S + hydrogen atom ([H])", "bond_dissociation_enthalpy_ev": 3.904}
{"bond": "S-H", "radicals_formed": "NCC1CCCC1[S] + hydrogen atom ([H])", "bond_dissociation_enthalpy_ev": 3.753}
{"bond": "C-N", "radicals_formed": "amino radical ([NH2]) + [CH2]C1CCCC1S", "bond_dissociation_enthalpy_ev": 3.710}
{"bond": "C-C", "radicals_formed": "[CH2]N + SC1[CH]CCC1", "bond_dissociation_enthalpy_ev": 3.438}
{"bond": "C-S", "radicals_formed": "NCC1[CH]CCC1 + sulfanyl radical ([SH])", "bond_dissociation_enthalpy_ev": 3.157}